Effects of one substituent, computed (gas phase, 298.15 K, from a machine-learned potential, ±2 kJ/mol)

**Bond dissociation enthalpy**

substituent	molecule	product	bond dissociation enthalpy (kJ/mol)
acetyl	COCC(O)CC(C)=O	COCC(O)[CH]C(C)=O + [H]	395.6
hydroxy	COCC(O)CO	COCC(O)[CH]O + [H]	398.6
ethyl	CCCC(O)COC	CC[CH]C(O)COC + [H]	420.6
dimethylamino	COCC(O)CN(C)C	COCC(O)[CH]N(C)C + [H]	388.4
formyl	COCC(O)CC=O	COCC(O)[CH]C=O + [H]	388.2
phosphono	COCC(O)CP(=O)(O)O	COCC(O)[CH]P(=O)(O)O + [H]	419.0
hydroxymethyl	COCC(O)CCO	COCC(O)[CH]CO + [H]	421.5
methyl	CCC(O)COC	C[CH]C(O)COC + [H]	420.0
tert-butyl	COCC(O)CC(C)(C)C	COCC(O)[CH]C(C)(C)C + [H]	416.8
vinyl	C=CCC(O)COC	C=C[CH]C(O)COC + [H]	362.0
dimethoxyphosphoryloxy	COCC(O)COP(=O)(OC)OC	COCC(O)[CH]OP(=O)(OC)OC + [H]	421.5
H	COCC(C)O	[CH2]C(O)COC + [H]	430.1
isopropyl	COCC(O)CC(C)C	COCC(O)[CH]C(C)C + [H]	419.9
nitro	COCC(O)C[N+](=O)[O-]	COCC(O)[CH][N+](=O)[O-] + [H]	414.2
carboxy	COCC(O)CC(=O)O	COCC(O)[CH]C(=O)O + [H]	402.7
fluoro	COCC(O)CF	COCC(O)[CH]F + [H]	423.7
methylthio	COCC(O)CSC	COCC(O)[CH]SC + [H]	392.7
dimethylphosphoryl	COCC(O)CP(C)(C)=O	COCC(O)[CH]P(C)(C)=O + [H]	419.5
methylsulfonyl	COCC(O)CS(C)(=O)=O	COCC(O)[CH]S(C)(=O)=O + [H]	429.2
methylsulfonyloxy	COCC(O)COS(C)(=O)=O	COCC(O)[CH]OS(C)(=O)=O + [H]	424.5
ethynyl	C#CCC(O)COC	C#C[CH]C(O)COC + [H]	378.0
carbamoyl	COCC(O)CC(N)=O	COCC(O)[CH]C(N)=O + [H]	406.0
cyclopropyl	COCC(O)CC1CC1	COCC(O)[CH]C1CC1 + [H]	410.3
methoxycarbonyl	COCC(O)CC(=O)OC	COCC(O)[CH]C(=O)OC + [H]	403.1
amino	COCC(O)CN	COCC(O)[CH]N + [H]	385.0
acetoxy	COCC(O)COC(C)=O	COCC(O)[CH]OC(C)=O + [H]	417.6
chloro	COCC(O)CCl	COCC(O)[CH]Cl + [H]	415.0
acetamido	COCC(O)CNC(C)=O	COCC(O)[CH]NC(C)=O + [H]	393.4
mercapto	COCC(O)CS	COCC(O)[CH]S + [H]	394.1
trifluoromethyl	COCC(O)CC(F)(F)F	COCC(O)[CH]C(F)(F)F + [H]	429.7
cyano	COCC(O)CC#N	COCC(O)[CH]C#N + [H]	395.9
aminomethyl	COCC(O)CCN	COCC(O)[CH]CN + [H]	423.2
benzyl	COCC(O)CCc1ccccc1	COCC(O)[CH]Cc1ccccc1 + [H]	422.8
bromo	COCC(O)CBr	COCC(O)[CH]Br + [H]	420.2
phenyl	COCC(O)Cc1ccccc1	COCC(O)[CH]c1ccccc1 + [H]	377.5
methoxy	COCC(O)COC	CO[CH]C(O)COC + [H]	402.7

substituent	molecule	product	bond dissociation enthalpy (kJ/mol)
H	CC(=O)NC(C)Br	C[C](Br)NC(C)=O + [H]	405.3
methylsulfonyl	CC(=O)NC(Br)CS(C)(=O)=O	CC(=O)N[C](Br)CS(C)(=O)=O + [H]	398.2
dimethylamino	CC(=O)NC(Br)CN(C)C	CC(=O)N[C](Br)CN(C)C + [H]	399.1
hydroxymethyl	CC(=O)NC(Br)CCO	CC(=O)N[C](Br)CCO + [H]	410.7
trimethylsilyl	CC(=O)NC(Br)C[Si](C)(C)C	CC(=O)N[C](Br)C[Si](C)(C)C + [H]	408.7
methyl	CCC(Br)NC(C)=O	CC[C](Br)NC(C)=O + [H]	404.2

**Deprotonation enthalpy**

substituent	molecule	product	deprotonation enthalpy (kJ/mol)
amino	NC(=O)CNc1cccc(N)c1	NC(=O)C[N-]c1cccc(N)c1	1488.7
chloro	NC(=O)CNc1cccc(Cl)c1	NC(=O)C[N-]c1cccc(Cl)c1	1458.0
ethynyl	C#Cc1cccc(NCC(N)=O)c1	C#Cc1cccc([N-]CC(N)=O)c1	1456.0
cyclopropyl	NC(=O)CNc1cccc(C2CC2)c1	NC(=O)C[N-]c1cccc(C2CC2)c1	1482.5
tert-butyl	CC(C)(C)c1cccc(NCC(N)=O)c1	CC(C)(C)c1cccc([N-]CC(N)=O)c1	1485.3
carboxy	NC(=O)CNc1cccc(C(=O)O)c1	NC(=O)C[N-]c1cccc(C(=O)O)c1	1459.2
methylsulfonyl	CS(=O)(=O)c1cccc(NCC(N)=O)c1	CS(=O)(=O)c1cccc([N-]CC(N)=O)c1	1435.9
phenyl	NC(=O)CNc1cccc(-c2ccccc2)c1	NC(=O)C[N-]c1cccc(-c2ccccc2)c1	1472.5
hydroxymethyl	NC(=O)CNc1cccc(CO)c1	NC(=O)C[N-]c1cccc(CO)c1	1459.0
methoxy	COc1cccc(NCC(N)=O)c1	COc1cccc([N-]CC(N)=O)c1	1472.0
bromo	NC(=O)CNc1cccc(Br)c1	NC(=O)C[N-]c1cccc(Br)c1	1444.9
formyl	NC(=O)CNc1cccc(C=O)c1	NC(=O)C[N-]c1cccc(C=O)c1	1449.9
fluoro	NC(=O)CNc1cccc(F)c1	NC(=O)C[N-]c1cccc(F)c1	1464.0
H	NC(=O)CNc1ccccc1	NC(=O)C[N-]c1ccccc1	1474.3
methylthio	CSc1cccc(NCC(N)=O)c1	CSc1cccc([N-]CC(N)=O)c1	1472.3
acetamido	CC(=O)Nc1cccc(NCC(N)=O)c1	CC(=O)Nc1cccc([N-]CC(N)=O)c1	1462.6
trifluoromethyl	NC(=O)CNc1cccc(C(F)(F)F)c1	NC(=O)C[N-]c1cccc(C(F)(F)F)c1	1448.0
ethyl	CCc1cccc(NCC(N)=O)c1	CCc1cccc([N-]CC(N)=O)c1	1475.3
methyl	Cc1cccc(NCC(N)=O)c1	Cc1cccc([N-]CC(N)=O)c1	1486.4
acetyl	CC(=O)c1cccc(NCC(N)=O)c1	CC(=O)c1cccc([N-]CC(N)=O)c1	1448.6
cyano	N#Cc1cccc(NCC(N)=O)c1	N#Cc1cccc([N-]CC(N)=O)c1	1424.6
aminomethyl	NCc1cccc(NCC(N)=O)c1	NCc1cccc([N-]CC(N)=O)c1	1474.7
mercapto	NC(=O)CNc1cccc(S)c1	NC(=O)C[N-]c1cccc(S)c1	1465.7
benzyl	NC(=O)CNc1cccc(Cc2ccccc2)c1	NC(=O)C[N-]c1cccc(Cc2ccccc2)c1	1469.3
acetoxy	CC(=O)Oc1cccc(NCC(N)=O)c1	CC(=O)Oc1cccc([N-]CC(N)=O)c1	1458.2
dimethylamino	CN(C)c1cccc(NCC(N)=O)c1	CN(C)c1cccc([N-]CC(N)=O)c1	1483.2
methoxycarbonyl	COC(=O)c1cccc(NCC(N)=O)c1	COC(=O)c1cccc([N-]CC(N)=O)c1	1457.3
vinyl	C=Cc1cccc(NCC(N)=O)c1	C=Cc1cccc([N-]CC(N)=O)c1	1477.2
isopropyl	CC(C)c1cccc(NCC(N)=O)c1	CC(C)c1cccc([N-]CC(N)=O)c1	1475.1
hydroxy	NC(=O)CNc1cccc(O)c1	NC(=O)C[N-]c1cccc(O)c1	1475.3
carbamoyl	NC(=O)CNc1cccc(C(N)=O)c1	NC(=O)C[N-]c1cccc(C(N)=O)c1	1456.4
nitro	NC(=O)CNc1cccc([N+](=O)[O-])c1	NC(=O)C[N-]c1cccc([N+](=O)[O-])c1	1422.7